Calculated geometry (gas phase, Å, at the energy minimum)

18
C8H8O2
H 1.6554 1.2091 -2.6696
C -0.0417 1.1142 1.4105
H -1.9185 1.8374 2.4552
C 1.1576 0.6436 0.7163
C -0.1506 -0.1640 -1.3936
O 0.0059 -2.0182 1.0668
C -0.9697 -1.7398 0.4151
H -1.8128 -1.4100 -1.5398
C -1.0009 -1.0821 -0.9054
O -2.2154 -2.0821 0.8051
H -0.3313 0.1259 -2.4224
H 1.9806 1.3277 0.9209
C 1.7904 1.2334 -1.5971
H -2.1146 -2.5296 1.6545
H 1.4237 -0.3357 1.1097
H 2.6218 1.8053 -1.2106
C 0.9610 0.5669 -0.7799
C -1.0410 1.4979 1.9642

Structure: C#CCC(=C)/C=C\C(=O)O

20
C8H11N
H 0.9054 -2.4766 2.4533
H 1.6619 0.3038 -2.4919
H -0.1749 5.2323 -1.2690
C 1.1020 1.0536 -1.9503
C -0.3414 3.0855 -0.5625
H -1.0282 -0.5034 1.1742
C -0.4625 -2.6078 0.9426
N -0.0636 -2.7451 2.3440
C 0.2795 -0.6920 -0.4746
H -1.5075 1.4112 -0.1224
H 0.8699 -1.3892 -1.0610
C 0.3486 0.7048 -0.8999
C -0.4370 -1.1657 0.5526
H -0.1481 1.6532 0.9442
H 1.1702 2.0793 -2.2802
C -0.2518 4.2261 -0.9404
H -1.4829 -2.9874 0.8592
H -0.1403 -3.7078 2.6425
H 0.1560 -3.1806 0.2427
C -0.4554 1.7056 -0.1030

Structure: C#CCC(=C)/C=C/CN

19
C8H10O
H -2.3895 2.5800 1.1046
H -0.4248 -1.0448 -1.4393
H 0.8906 1.4635 1.0695
C -1.4761 2.6098 0.5124
H 1.3861 -4.8319 -1.1933
C 2.0078 -0.8530 0.6475
H -1.6919 0.5940 -0.3308
C 0.9612 -3.8806 -0.9897
C 0.4726 -2.8030 -0.7624
H -1.0601 3.3134 -1.2481
H -0.7185 3.1494 1.0875
O -1.8254 3.3215 -0.6695
C -0.1254 -1.5000 -0.4921
H 2.4322 -1.8257 0.4487
C 0.2252 0.7903 0.5375
H 2.6115 -0.1307 1.1792
H -1.0466 -1.6439 0.0775
C -0.9970 1.2284 0.2070
C 0.7680 -0.5367 0.2537

Structure: C#CCC(=C)/C=C/CO

19
C8H10O
O -2.0920 -0.4099 1.8547
H 2.6608 0.1951 -2.1451
C -0.2617 1.0723 1.3688
H 3.1571 1.1172 -0.6221
H -1.0510 -3.4720 0.1336
H -0.1674 1.4891 2.3654
C -0.7206 -2.5637 -0.3065
C -1.6634 0.6650 1.0298
H -1.5894 -1.1787 1.5707
H -2.3364 1.4917 1.2535
H -0.7174 0.3194 -1.7140
C 1.1616 0.4287 -0.6685
C -0.3437 -1.5437 -0.8277
C 0.1327 -0.3234 -1.4826
H 1.7685 1.3424 1.1564
C 0.8772 0.9680 0.6645
H 0.5829 -0.6004 -2.4357
H -1.7914 0.4150 -0.0207
C 2.3934 0.5880 -1.1745

Structure: C#CCC(=C)/C=C\CO

19
C8H10O
C -0.1513 0.6182 1.0524
H 0.9845 -3.2163 -1.6091
H 1.0952 0.7213 -0.6773
C -0.3543 -0.8248 1.1469
C -0.3113 -1.7585 0.1858
H -0.7792 -3.3232 -1.8366
H -0.1237 2.4432 2.1183
C 0.0914 -2.6700 -1.9152
C 0.3956 2.6538 -0.2944
H -0.4850 -2.8004 0.4310
C 0.5628 3.8473 -0.3014
C -0.2700 1.3744 2.1528
H -0.5172 0.9227 3.1034
H 0.7107 4.8981 -0.3120
O -0.0806 -1.5032 -1.1278
H -0.5762 -1.2056 2.1349
H 0.2030 -2.3397 -2.9423
H -0.5898 0.9549 -1.0113
C 0.1956 1.2078 -0.2980

Structure: C#CCC(=C)/C=C\OC

21
C8H10O2S
C 0.1382 -1.8943 1.5346
C 1.5272 1.4877 0.2256
H 0.0364 -3.0157 -0.2382
O 0.0435 3.5847 -0.1092
H 2.4162 2.0259 -0.0965
H -2.3971 -0.2610 0.3549
S 0.1877 2.2561 -0.6277
C -0.5192 -2.2283 0.2695
C 0.6790 -1.5808 2.5649
H 1.3712 1.6041 1.2938
H -1.9719 2.0630 0.3469
C -1.4718 0.0664 -0.1118
H 1.5878 0.4408 -0.0552
C -0.0758 -1.0079 -1.8521
O 0.3782 2.0594 -2.0360
H 1.1517 -1.3217 3.4797
H 0.4948 -1.8595 -2.1977
H -1.5160 -2.6213 0.4857
C -1.2479 1.3845 -0.0828
C -0.6353 -1.0237 -0.6389
H -0.1770 -0.1584 -2.5095

Structure: C#CCC(=C)/C=C\S(C)(=O)=O